# Enthalpies of isomers of C10H11NO3S, computed (isolated molecules, 298.15 K, from a machine-learned potential, ±1 kJ/mol)

| isomer | relative enthalpy (kJ/mol) |
| --- | --- |
| CS(=O)(=O)/C=C\C(=O)Cc1ccncc1 | 8 |
| CS(=O)(=O)/C=C/C(=O)Cc1ccncc1 | 0 |